Tautomers (computed, gas phase, 298.15 K, ±0.4 kcal/mol):

{"tautomer_a": "CC1C=CC=C(O)C1", "tautomer_b": "CC1CC=CC(=O)C1", "delta_h_a_to_b_kcal_per_mol": -11.1, "delta_g_a_to_b_kcal_per_mol": -11.1, "b_at_equilibrium": ">99"}
{"tautomer_a": "CC1C=C(O)C=CC1", "tautomer_b": "CC1CC=CC(=O)C1", "delta_h_a_to_b_kcal_per_mol": -12.7, "delta_g_a_to_b_kcal_per_mol": -12.7, "b_at_equilibrium": ">99"}
{"tautomer_a": "CC1C=CCC(O)=C1", "tautomer_b": "CC1CC=CC(=O)C1", "delta_h_a_to_b_kcal_per_mol": -11.8, "delta_g_a_to_b_kcal_per_mol": -11.6, "b_at_equilibrium": ">99"}
{"tautomer_a": "CC1C=CCC(=O)C1", "tautomer_b": "CC1CC=CC(=O)C1", "delta_h_a_to_b_kcal_per_mol": -3.4, "delta_g_a_to_b_kcal_per_mol": -3.1, "b_at_equilibrium": ">99"}